## Isomers, calculated (gas phase, 298.15 K)

### C5H9NO2 (±0.8 kJ/mol)

isomer,ΔH relative to the lowest isomer listed (kJ/mol)
COC/C=C\C=N/O,12
COC/C=C\C=N\O,8
COC/C=C/C=N\O,3
COC/C=C/C=N/O,0

### C6H8FNO (±0.8 kJ/mol)

isomer,ΔH relative to the lowest isomer listed (kJ/mol)
N#CC/C=C\OCCF,1
N#CC/C=C/OCCF,0

### C12H10N2 (±3 kJ/mol)

isomer,ΔH relative to the lowest isomer listed (kJ/mol)
C#Cc1nc(Cc2ccccc2)c[nH]1,124
C#Cc1c[nH]c(Cc2ccccc2)n1,113
C=Cc1ccc(-c2ccccc2)nn1,104
C=Cc1cnc(-c2ccccc2)cn1,27
C=Cc1ncc(-c2ccccc2)cn1,13
C=Cc1cnc(-c2ccccc2)nc1,11
C=Cc1nccc(-c2ccccc2)n1,4
C=Cc1ccnc(-c2ccccc2)n1,0

### C8H17NO2Si (±2 kJ/mol)

isomer,ΔH relative to the lowest isomer listed (kJ/mol)
CC(=O)CC/C(=N\O)[Si](C)(C)C,213
CC(=O)C/C(C[Si](C)(C)C)=N/O,198
COC(C#N)(C[Si](C)(C)C)OC,185
C[Si](C)(C)COCOCCC#N,180
C[Si](C)(C)[C@@H](O)/C=C/C(=O)CN,158
COC[C@@H]1NC(=O)[C@H]1[Si](C)(C)C,139
C[Si](C)(C)CC(=O)NC[C@@H]1CO1,137
C[Si](C)(C)[C@@H]1NC(=O)[C@H]1CCO,113
C[Si](C)(C)/C(O)=C/C(=O)CCN,97
CN(C)C(=O)CC(=O)[Si](C)(C)C,96
CN(/C=C/C(=O)O)C[Si](C)(C)C,85
C[Si](C)(C)N(C(=O)O)C1CCC1,0

### C8H12O3S (±0.9 kJ/mol)

isomer,ΔH relative to the lowest isomer listed (kJ/mol)
C=CC/C=C\C(=O)OC[S@@](C)=O,8
C=CC/C=C/C(=O)OC[S@@](C)=O,0

### C13H16N4O6S (±1.4 kJ/mol)

isomer,ΔH relative to the lowest isomer listed (kJ/mol)
N#CCOC(=O)[C@@]1(C(=O)O)CCCC[C@H]1S(=O)(=O)Nc1cn[nH]c1,6
N#CCOC(=O)[C@@]1(C(=O)O)CCCC[C@@H]1S(=O)(=O)Nc1cn[nH]c1,0